# Vibrations (computed, isolated molecules, harmonic)

## C[C@@H]1CC[C@@H]([C@H](O)[C@@H]2CCC[C@@H]3CC[C@H]32)NC1, C15H27NO

Frequencies (harmonic, cm-1): 31, 44, 59, 90, 118, 169, 178, 207, 214, 226, 236, 248, 286, 313, 328, 363, 394, 424, 430, 452, 465, 479, 532, 540, 553, 588, 640, 719, 783, 798, 811, 815, 839, 850, 871, 885, 919, 926, 932, 945, 958, 980, 985, 990, 1008, 1035, 1036, 1053, 1070, 1088, 1109, 1117, 1143, 1147, 1156, 1158, 1161, 1167, 1177, 1187, 1210, 1222, 1229, 1238, 1246, 1256, 1263, 1280, 1286, 1292, 1299, 1311, 1316, 1331, 1343, 1346, 1349, 1353, 1363, 1368, 1374, 1382, 1400, 1403, 1414, 1420, 1432, 1464, 1487, 1488, 1491, 1491, 1496, 1498, 1505, 1508, 1508, 1508, 1510, 2910, 2931, 2953, 3002, 3003, 3017, 3026, 3029, 3030, 3033, 3039, 3043, 3048, 3054, 3059, 3067, 3071, 3072, 3081, 3090, 3096, 3100, 3110, 3116, 3135, 3493, 3728
Zero-point energy: 1067.3 kJ/mol
Entropy at 298.15 K (vibrations below 60 cm^-1 counted as 60): 532.2 J/(mol K)
Rotational constants (GHz): 1.168, 0.211, 0.200

## CP(C)c1cccc([C@@H](O)[C@H]2CC[C@H](C)CC2)c1B(O)O, C16H26BO3P

Frequencies (harmonic, cm-1): 27, 42, 47, 68, 77, 100, 118, 127, 136, 153, 177, 189, 202, 216, 229, 241, 248, 252, 255, 273, 280, 304, 334, 345, 366, 403, 420, 428, 456, 473, 480, 504, 512, 548, 552, 568, 585, 619, 665, 688, 714, 727, 750, 770, 785, 812, 816, 829, 834, 885, 897, 912, 920, 933, 942, 968, 970, 983, 996, 1003, 1022, 1035, 1044, 1070, 1075, 1085, 1095, 1114, 1127, 1142, 1168, 1175, 1188, 1207, 1228, 1245, 1265, 1271, 1287, 1296, 1311, 1321, 1327, 1334, 1341, 1343, 1354, 1378, 1385, 1388, 1394, 1403, 1407, 1413, 1418, 1461, 1466, 1468, 1479, 1484, 1486, 1488, 1495, 1500, 1504, 1506, 1518, 1602, 1627, 2990, 2992, 2994, 3007, 3010, 3014, 3019, 3024, 3026, 3029, 3060, 3062, 3070, 3098, 3100, 3106, 3112, 3114, 3128, 3134, 3172, 3186, 3200, 3808, 3838, 3893
Zero-point energy: 1059.2 kJ/mol
Entropy at 298.15 K (vibrations below 60 cm^-1 counted as 60): 644.5 J/(mol K)
Rotational constants (GHz): 0.499, 0.162, 0.153

## C[C@@H]1CC[C@@H]([C@@H](c2cc[nH]n2)C(F)F)[C@H](N(C)C)C1, C14H23F2N3

Frequencies (harmonic, cm-1): 34, 48, 69, 82, 92, 122, 125, 128, 151, 174, 220, 235, 240, 252, 264, 270, 283, 314, 327, 364, 384, 428, 446, 454, 473, 498, 513, 529, 554, 567, 650, 674, 731, 772, 787, 817, 844, 876, 881, 893, 940, 947, 957, 981, 991, 1012, 1043, 1060, 1067, 1072, 1075, 1080, 1095, 1109, 1119, 1123, 1130, 1137, 1148, 1170, 1191, 1199, 1210, 1224, 1265, 1275, 1289, 1299, 1301, 1307, 1314, 1337, 1342, 1351, 1384, 1385, 1395, 1400, 1404, 1412, 1413, 1426, 1436, 1446, 1474, 1484, 1488, 1492, 1494, 1498, 1501, 1504, 1506, 1508, 1516, 1528, 1574, 2960, 2970, 2994, 3007, 3012, 3018, 3025, 3027, 3040, 3052, 3062, 3064, 3067, 3072, 3078, 3099, 3106, 3112, 3134, 3152, 3263, 3281, 3692
Zero-point energy: 961.1 kJ/mol
Entropy at 298.15 K (vibrations below 60 cm^-1 counted as 60): 578.5 J/(mol K)
Rotational constants (GHz): 0.465, 0.292, 0.258

## C[C@@H]1CC[C@](C)(C(F)F)C1, C8H14F2

Frequencies (harmonic, cm-1): 50, 94, 150, 222, 232, 244, 260, 291, 338, 348, 430, 438, 494, 540, 585, 660, 779, 830, 885, 906, 926, 946, 965, 986, 1015, 1062, 1069, 1104, 1128, 1138, 1157, 1208, 1224, 1247, 1277, 1290, 1315, 1344, 1352, 1360, 1388, 1399, 1412, 1416, 1427, 1490, 1494, 1503, 1504, 1506, 1512, 1513, 3006, 3029, 3031, 3040, 3046, 3050, 3077, 3090, 3100, 3101, 3105, 3107, 3108, 3124
Zero-point energy: 553.1 kJ/mol
Entropy at 298.15 K (vibrations below 60 cm^-1 counted as 60): 410.7 J/(mol K)
Rotational constants (GHz): 1.955, 0.944, 0.898

## C[C@@H]1CC[C@](C)(/C=C/c2cscn2)N1, C11H16N2S

Frequencies (harmonic, cm-1): 21, 38, 66, 97, 112, 185, 213, 246, 256, 273, 297, 308, 357, 399, 448, 473, 500, 518, 551, 581, 631, 695, 702, 736, 744, 832, 835, 851, 875, 882, 896, 915, 929, 948, 960, 966, 992, 1008, 1011, 1057, 1121, 1129, 1146, 1156, 1191, 1219, 1234, 1265, 1276, 1294, 1318, 1320, 1334, 1359, 1368, 1394, 1404, 1416, 1447, 1471, 1487, 1496, 1499, 1500, 1503, 1506, 1533, 1709, 2950, 3024, 3031, 3035, 3047, 3102, 3106, 3108, 3109, 3112, 3117, 3152, 3181, 3227, 3256, 3553
Zero-point energy: 667.6 kJ/mol
Entropy at 298.15 K (vibrations below 60 cm^-1 counted as 60): 488.0 J/(mol K)
Rotational constants (GHz): 1.278, 0.276, 0.249

## C[C@@H]1CC[C@@](C)(Cl)O[C@]1(C)F, C8H14ClFO

Frequencies (harmonic, cm-1): 96, 112, 160, 214, 231, 241, 259, 268, 277, 308, 319, 352, 386, 422, 452, 505, 531, 591, 593, 660, 737, 830, 851, 898, 911, 964, 986, 1016, 1045, 1061, 1086, 1125, 1144, 1157, 1188, 1229, 1251, 1256, 1288, 1304, 1343, 1368, 1397, 1404, 1415, 1418, 1428, 1479, 1490, 1492, 1495, 1497, 1502, 1510, 1518, 3042, 3054, 3056, 3064, 3066, 3070, 3103, 3117, 3123, 3128, 3140, 3150, 3156, 3162
Zero-point energy: 559.2 kJ/mol
Entropy at 298.15 K (vibrations below 60 cm^-1 counted as 60): 429.8 J/(mol K)
Rotational constants (GHz): 1.435, 0.782, 0.714